## Geometry, calculated (gas phase, Å, at the energy minimum)

37
C13H18N4O2
O -1.2207 1.1676 -0.5701
H -1.0290 2.5922 -2.2633
O -1.7991 0.8652 2.1148
C -0.5708 0.7863 -3.3699
N -0.6449 -0.1461 -2.3328
C -0.0192 -0.7425 2.5910
H -0.0843 -0.6999 -4.8572
C -1.4663 -0.5055 2.1920
H 3.1022 -0.0928 1.5574
H 1.3030 -1.1955 -0.5656
N -1.7290 -1.2632 0.9770
C -0.9338 0.0689 -1.0100
H -1.5671 1.1728 1.2265
C -0.8255 -1.1996 -0.1554
C 2.2969 -0.5631 2.1206
C -0.7847 2.1643 -3.2197
H 2.5455 -1.6219 2.2309
C 2.0767 0.0844 3.5069
H 0.2749 -0.3316 4.7177
C 0.9368 -0.4431 1.4449
C 0.6402 -1.3701 0.2851
H -2.1301 -0.9134 2.9553
H 0.0329 1.0117 -6.6691
N -0.7023 3.0196 -4.2363
H 0.7874 0.5983 1.1351
H 0.0764 -1.8105 2.8208
H -0.4467 -1.0976 -2.5944
H 2.4590 1.1038 3.5169
H 2.6095 -0.4617 4.2831
H 0.7787 -2.4041 0.6093
C -0.2658 0.3454 -4.6447
H 0.1395 1.0890 3.6904
N -0.4102 2.5967 -5.4623
H -1.0839 -2.0396 -0.8082
C -0.1999 1.2960 -5.6527
H -2.6895 -1.1397 0.6899
C 0.5434 0.0796 3.7459
SMILES: O=C(Nc1ccnnc1)[C@H]1C[C@@H]2CCC[C@H]2[C@@H](O)N1

44
C16H23N3OS
C 3.5785 1.7217 1.6622
C -1.1369 -0.3955 1.9910
H -4.5782 -3.2895 -0.2015
H 1.6777 2.5782 2.1976
N -4.9556 -4.3242 -3.4001
H 0.8871 2.5163 0.2904
N -2.4559 -1.8155 -1.2198
H -5.9692 -4.7449 -1.6885
H 3.1371 3.5383 0.5705
H -2.3958 -2.3571 -3.7782
C 2.1828 1.6123 2.2902
N -3.9544 -3.6519 -3.9758
C 0.9665 1.7238 -0.4552
C -1.3122 -0.5218 0.4886
C -4.3768 -3.3671 -1.2556
H 1.9525 1.4653 -2.3511
H 4.2405 2.1167 2.4342
H 3.9648 0.7248 1.4273
C 1.2607 0.4974 1.7787
H 1.8378 3.1257 -1.8108
C 3.7431 2.6371 0.4334
H 2.2965 1.4472 3.3639
C -3.1866 -2.8673 -3.2397
C -0.1446 0.7071 2.3414
H 1.6397 -0.4573 2.1579
H -0.0734 0.7946 3.4273
H 3.8254 0.9942 -0.9484
H -1.7229 -1.4190 -1.7892
H -1.6237 0.4442 0.0743
C -3.3425 -2.6765 -1.8580
H -0.5320 1.6670 1.9818
C 2.0386 2.1073 -1.4710
H -0.8020 -1.3551 2.3883
H -0.0025 1.6808 -0.9544
C -2.3991 -1.5254 0.1210
H -2.1087 -0.1844 2.4380
O -3.1629 -1.9848 0.9422
H 4.1091 2.5409 -1.6794
C -5.1439 -4.1753 -2.0935
C 3.4772 2.0303 -0.9509
C 1.2720 0.3967 0.2509
H 2.2652 0.0583 -0.0447
H 4.7805 2.9756 0.4365
S 0.2461 -0.9892 -0.3220
SMILES: O=C(Nc1ccnnc1)[C@H]1CC[C@@H]2CCCCCC[C@@H]2S1